Distorted molecules, calculated positions (Å) and forces (eV/Å, ±0.009). Atoms in the order of the SMILES, hydrogens last

# COC(=O)[C@H](Cl)CCC(C)=O

Energy above the relaxed shape: 0.297 eV

22
positions, forces
C -0.153 2.266 -1.953 0.149 -2.503 1.221
O -0.674 2.023 -0.583 -1.259 1.684 -2.670
C 0.139 1.464 0.224 0.308 -1.471 1.990
O 1.266 1.133 0.002 1.126 -0.023 -0.425
C -0.587 1.094 1.524 0.451 -1.109 -1.005
Cl 0.553 1.162 2.847 0.253 0.067 0.580
C -1.198 -0.332 1.386 -0.670 0.844 0.005
C -0.186 -1.401 1.023 -1.232 -0.607 0.757
C 0.093 -1.483 -0.426 0.705 -0.232 -1.467
C 1.385 -2.164 -0.815 -0.295 -0.030 0.917
O -0.645 -1.047 -1.289 -0.162 0.076 0.383
H 0.045 1.268 -2.404 -0.258 0.786 0.260
H -0.891 2.799 -2.468 -1.110 0.637 -0.530
H 0.752 2.800 -1.889 0.986 0.662 0.150
H -1.356 1.799 1.683 -0.787 0.677 0.378
H -1.674 -0.563 2.352 0.148 0.077 -0.368
H -1.999 -0.254 0.606 0.682 -0.233 0.607
H 0.727 -1.299 1.585 0.407 0.102 0.176
H -0.609 -2.396 1.315 0.333 0.593 -0.249
H 2.199 -1.489 -0.572 0.168 0.110 0.103
H 1.511 -3.077 -0.227 0.098 0.071 -0.105
H 1.397 -2.374 -1.858 -0.038 -0.180 -0.708

# C=CC[C@H](C=C)N/C=C\B(O)O

Energy above the relaxed shape: 2.254 eV

26
positions, forces
C -2.005 -2.842 -2.136 1.566 -1.496 1.915
C -1.628 -1.825 -1.341 -0.768 -1.836 0.187
C -0.918 -2.006 -0.025 2.481 0.965 -3.161
C 0.419 -1.131 -0.114 -0.207 -0.662 3.159
C 1.331 -1.525 1.176 -3.531 -2.369 -6.519
C 1.680 -0.678 2.019 2.667 3.955 6.547
N 0.111 0.304 -0.076 7.490 -5.283 -7.434
C 0.998 1.120 -0.712 0.268 1.207 0.252
C 1.052 2.453 -0.543 -2.986 1.358 2.419
B -0.032 3.279 0.460 3.941 -2.135 -3.302
O 0.047 4.592 0.599 -2.486 0.565 1.998
O -0.893 2.534 1.119 -2.709 0.158 2.401
H -1.700 -3.922 -1.922 -0.475 1.648 -0.193
H -2.616 -2.696 -2.965 -0.743 0.313 -1.412
H -1.972 -0.862 -1.611 -0.109 1.008 -0.068
H -0.673 -3.040 0.104 0.328 -0.659 0.033
H -1.522 -1.741 0.769 -1.128 0.972 1.776
H 1.005 -1.430 -0.994 -0.452 0.392 0.039
H 1.500 -2.571 1.149 0.630 -0.755 0.516
H 2.283 -1.010 2.940 -0.871 0.522 -1.445
H 1.403 0.405 2.074 0.232 -1.170 -0.600
H -0.522 0.539 0.476 -6.517 3.241 5.878
H 1.747 0.682 -1.379 -0.506 -0.462 0.340
H 1.740 3.072 -1.030 1.103 0.343 -0.965
H 0.702 5.061 0.176 2.018 1.116 -1.429
H -1.449 3.088 1.732 0.763 -0.930 -0.930

# CO[C@](C)(O)[N+](=O)[O-]

Energy above the relaxed shape: 2.550 eV

15
positions, forces
C -0.660 -1.141 1.494 -1.158 0.193 -3.776
O -0.209 0.281 1.156 -1.422 -2.227 -0.989
C -0.097 0.506 -0.253 -1.690 -6.248 1.417
C 0.246 1.877 -0.517 -3.672 -0.886 -4.106
O -1.174 -0.024 -0.973 0.496 -2.567 -2.125
N 1.119 -0.598 -0.615 0.159 6.084 2.270
O 0.946 -1.460 -1.391 0.144 -2.645 -1.598
O 2.131 -0.166 -0.056 0.347 -1.854 -0.775
H -1.696 -1.556 1.097 1.936 1.760 0.351
H 0.038 -1.934 1.217 0.493 0.582 -0.500
H -0.713 -1.211 2.494 -0.156 0.484 3.576
H 0.949 2.106 0.136 3.492 1.605 2.339
H 0.489 1.791 -1.623 0.019 1.263 1.364
H -0.711 2.413 -0.299 0.933 -0.057 -0.543
H -0.972 -1.020 -1.580 0.082 4.513 3.093

# COC(=O)CCCCC=[N+]=[N-]

Energy above the relaxed shape: 5.385 eV

23
positions, forces
C 3.093 0.491 -0.845 3.493 2.180 -4.103
O 1.917 0.145 -1.502 -1.357 -1.223 0.267
C 0.735 0.730 -0.837 4.621 -1.746 -5.187
O 1.073 1.623 -0.187 -1.773 3.135 4.038
C -0.364 0.298 -1.689 -3.639 2.141 -0.633
C -1.775 0.294 -0.817 13.035 -1.185 8.451
C -1.709 -1.018 0.162 6.924 1.691 -7.071
C -0.515 -1.171 1.120 -0.553 1.178 -4.931
C -0.572 -0.091 2.009 1.738 2.597 0.529
N -1.073 -0.264 3.127 -2.014 -0.933 2.844
N -1.630 -0.497 4.085 -0.395 -0.131 1.245
H 3.420 1.618 -1.024 -1.166 -1.895 0.752
H 4.011 0.004 -1.404 -2.063 0.171 1.337
H 3.013 0.270 0.156 0.366 -0.410 2.264
H -0.081 -0.654 -2.185 -0.488 0.798 0.248
H -0.447 1.255 -2.499 0.295 -2.790 1.946
H -1.567 1.176 -0.088 -0.776 -1.022 -1.342
H -2.454 0.496 -1.375 -8.723 1.524 -6.276
H -2.595 -1.022 0.389 -9.081 -0.160 4.843
H -1.846 -1.704 -0.660 1.175 -1.507 -0.091
H 0.437 -1.145 0.551 -0.552 -0.481 0.282
H -0.687 -2.070 1.549 0.134 -2.863 1.671
H -0.115 0.855 2.012 0.800 0.934 -1.085

# CSC[C@H](CC#N)C(=O)O

Energy above the relaxed shape: 6.271 eV

19
positions, forces
C -0.282 1.454 -1.976 4.010 -0.467 -5.833
S 0.911 0.057 -1.749 -0.961 0.660 -1.779
C 1.297 0.080 -0.041 -8.900 11.965 -2.159
C 0.294 -0.191 0.854 -7.275 -7.714 0.849
C -0.227 -1.845 0.694 -3.309 1.508 -1.167
C 0.796 -2.790 0.907 8.798 -6.243 3.310
N 1.811 -3.531 1.248 -7.840 5.667 -2.782
C -1.178 0.430 0.859 -0.927 1.364 -0.457
O -2.380 0.099 0.712 4.589 0.487 0.375
O -0.760 1.677 1.161 -4.677 3.815 0.214
H 0.227 2.350 -1.815 0.404 1.437 1.510
H -1.181 1.261 -1.571 -3.081 -0.209 1.103
H -0.268 1.665 -3.252 -0.709 -1.373 3.418
H 1.583 1.165 0.343 -0.078 -1.415 -1.389
H 2.066 -0.323 -0.048 12.345 -7.587 1.036
H 0.629 -0.109 1.807 0.740 0.301 3.041
H -0.587 -1.928 -0.442 0.698 0.228 2.396
H -1.235 -2.082 1.365 2.788 0.704 -1.587
H -1.637 2.399 1.193 3.380 -3.126 -0.096

# OCC[C@H](CO)C[C@@H]1CO1

Energy above the relaxed shape: 1.566 eV

24
positions, forces
O 2.019 -1.907 -0.317 2.102 -1.008 -1.629
C 1.717 -1.480 0.928 0.552 3.128 4.280
C 0.254 -1.444 1.203 -1.850 -1.788 -0.535
C -0.631 -0.479 0.409 -0.870 1.247 1.814
C -0.758 -0.691 -1.036 1.355 -5.470 -1.708
O 0.385 -0.457 -1.882 -3.586 2.641 -0.671
C -0.214 0.986 0.624 1.123 -1.642 3.519
C -1.128 1.939 0.138 -5.236 3.461 -0.668
C -0.997 2.593 -1.174 0.553 -0.323 1.154
O -0.775 3.396 0.045 0.441 -2.165 -0.783
H 3.005 -1.906 -0.360 -1.291 -0.138 -0.318
H 2.061 -0.407 1.117 0.065 -1.011 -0.452
H 2.207 -2.031 1.778 -0.282 -0.079 -1.011
H -0.081 -2.473 0.892 -0.109 0.669 0.527
H -0.049 -1.309 2.272 0.920 -0.173 -0.738
H -1.679 -0.613 0.873 1.343 0.196 -0.858
H -1.040 -1.845 -1.209 0.495 1.989 0.509
H -1.600 -0.240 -1.421 -1.410 1.673 -1.049
H 1.098 -0.922 -1.566 2.371 -1.874 1.348
H 0.746 1.127 0.229 1.359 0.326 -0.868
H -0.081 1.174 1.725 -0.125 -0.295 -0.670
H -2.264 1.886 0.560 2.769 -0.172 -0.981
H -0.114 2.248 -1.748 -0.562 0.749 0.248
H -1.894 2.884 -1.682 -0.126 0.057 -0.463

# COC(=O)CC(=S)S

Energy above the relaxed shape: 0.572 eV

14
positions, forces
C -1.250 0.920 1.850 -5.060 0.287 -1.666
O -1.073 -0.038 0.795 1.575 0.615 -0.238
C -0.231 0.404 -0.199 -1.283 2.710 1.945
O 0.214 1.562 -0.217 -0.525 -2.545 -0.069
C -0.045 -0.632 -1.204 1.188 -0.633 -1.203
C 1.251 -1.400 -1.001 0.414 1.375 0.226
S 1.242 -2.977 -0.885 0.175 -1.810 0.063
S 2.739 -0.472 -0.889 -1.203 1.121 -0.141
H -1.806 1.797 1.423 0.552 -0.609 0.124
H -0.445 1.333 2.296 3.079 0.493 1.228
H -1.994 0.513 2.557 0.858 -0.290 -0.268
H 0.054 -0.154 -2.168 -0.119 0.249 -0.327
H -0.804 -1.388 -1.253 -0.592 0.041 0.283
H 2.060 0.759 -0.931 0.941 -1.006 0.041

# O=C(Cl)/C=C/[C@H](O)C1CCC1

Energy above the relaxed shape: 2.240 eV

22
positions, forces
O -1.140 2.670 -4.140 2.922 -3.812 4.285
C -0.411 1.928 -3.315 -1.957 6.703 -7.518
Cl 1.337 2.230 -3.595 -0.504 -0.604 0.638
C -0.894 1.051 -2.397 -1.575 -2.422 3.484
C -0.052 0.378 -1.586 -0.427 -1.511 1.770
C -0.529 -0.618 -0.441 -1.118 2.286 -1.202
O -1.962 -0.649 -0.418 1.635 2.293 -3.091
C -0.004 -0.193 0.886 -3.604 2.686 0.637
C 1.446 -0.126 1.118 -0.300 -3.452 1.974
C 1.114 -0.712 2.536 2.908 3.724 4.031
C -0.256 -1.086 2.187 -0.730 -0.158 -3.464
H -2.004 0.966 -2.187 1.511 0.170 -0.707
H 1.044 0.457 -1.636 -0.617 0.103 -0.248
H -0.140 -1.551 -0.707 0.605 -1.771 -0.474
H -2.294 -1.181 0.234 -0.825 -2.077 2.541
H -0.549 0.816 1.079 1.098 -1.339 -0.178
H 1.868 -0.996 0.641 0.933 0.324 -0.884
H 1.944 0.778 1.120 1.208 1.480 -0.519
H 1.158 0.248 3.299 -0.340 -2.328 -1.612
H 1.782 -1.451 3.025 -0.365 0.318 -0.556
H -0.247 -2.105 1.801 -0.496 -0.368 0.453
H -1.152 -0.800 2.708 0.037 -0.248 0.642